Bonds broken and formed (computed, gas phase, 298.15 K, bond dissociation enthalpies in kJ/mol, machine-learned potential, ±2 kJ/mol)

Nc1cccnc1O + Br -> NBr + Oc1ccccn1: ΔH 111.4 kJ/mol
  broken: N-C in Nc1cccnc1O 444.7, Br-H in Br 364.7
  formed: N-Br in NBr 217.8, C-H in Oc1ccccn1 480.2

CC#CCC(=O)OOC + O -> CC#CCC(=O)OO + CO: ΔH 20.5 kJ/mol
  broken: O-O in CC#CCC(=O)OOC 150.1, O-H in O 496.4
  formed: O-O in CC#CCC(=O)OO 187.9, O-H in CO 438.1